## Geometry (calculated, gas phase, Å, at the energy minimum)

### NC(=O)C=C=O, C3H3NO2

Rotational constants (GHz): 10.820, 2.271, 1.878

9
NC(=O)C=C=O C3H3NO2
C 1.34 -0.73 -1.23
H 1.46 -0.27 0.78
C 0.82 -0.30 -0.09
H -0.46 0.80 1.82
H -2.00 0.95 1.07
N -1.08 0.54 1.08
O 1.80 -1.10 -2.21
C -0.59 0.10 -0.11
O -1.29 0.02 -1.11

### CC(=O)CCC(=C=O)c1cccs1, C10H10O2S

Rotational constants (GHz): 1.090, 0.459, 0.393

23
CC(=O)CCC(=C=O)c1cccs1 C10H10O2S
H 2.16 -1.55 -1.90
H 1.42 0.54 -0.52
H 1.57 -1.63 -3.57
C -0.41 -0.90 3.49
C -0.97 -0.99 2.19
H -1.17 1.73 -1.62
H 0.76 0.62 4.58
C -0.53 1.45 -0.79
C 1.81 -0.97 -2.75
C -1.24 0.45 0.09
C 0.22 0.29 3.71
O -0.51 -0.43 -2.82
O -3.20 -0.80 -0.79
H 1.36 1.70 -1.82
C 0.58 -0.19 -2.35
S 0.11 1.32 2.34
C -2.28 -0.22 -0.39
H 2.61 -0.29 -3.03
C 0.78 0.91 -1.33
H -1.49 -1.86 1.82
C -0.78 0.14 1.44
H -0.45 -1.69 4.22
H -0.35 2.36 -0.21

### C#C[C@H](C(C)=O)c1ccc(S(=O)(=O)c2cncnc2)cn1, C14H11N3O3S

Rotational constants (GHz): 0.592, 0.147, 0.136

32
C#C[C@H](C(C)=O)c1ccc(S(=O)(=O)c2cncnc2)cn1 C14H11N3O3S
H 2.89 2.68 1.36
C 2.53 1.29 2.93
H -2.46 -3.40 -4.74
C -3.20 -1.56 -2.19
C 2.47 -1.19 2.75
H 0.35 1.77 -1.57
C -1.01 0.65 -0.35
H 4.31 2.22 2.28
H -0.08 -0.88 2.51
C 3.25 2.47 2.37
H 3.13 3.33 3.01
S -2.39 0.94 -1.40
O -3.57 0.87 -0.59
C 1.18 0.22 1.17
C -1.16 -0.10 0.82
C 0.24 1.16 -0.69
H 3.28 0.09 1.30
C 2.44 0.05 2.00
N -1.67 -1.52 -4.46
N -3.22 -2.62 -3.00
N 1.32 0.96 0.06
C -2.41 -0.45 -2.47
H -2.13 -0.48 1.10
C -2.45 -2.54 -4.08
C -0.03 -0.31 1.59
O -2.09 2.09 -2.20
O 2.00 1.28 4.02
C 2.49 -2.21 3.38
H -3.83 -1.59 -1.31
C -1.66 -0.47 -3.64
H -1.05 0.38 -3.92
H 2.52 -3.12 3.94

### O=[N+]([O-])[C@H]1C[C@H]1/C=C/C1CCC1, C9H13NO2

Rotational constants (GHz): 2.093, 0.379, 0.350

25
O=[N+]([O-])[C@H]1C[C@H]1/C=C/C1CCC1 C9H13NO2
C 0.01 0.53 0.35
C -1.14 0.42 -1.83
H 0.48 -1.12 1.60
H 2.84 -0.31 1.69
C 0.59 -0.03 1.59
H -0.63 -1.27 -0.52
C 0.13 0.54 2.96
H -2.59 -1.20 -2.20
H -1.11 1.50 -1.85
H -0.67 0.03 3.48
C 1.58 0.37 3.46
H 1.99 1.14 4.12
C -0.56 -0.19 -0.62
H -0.12 1.60 2.86
O 0.77 -1.39 -4.11
H 2.26 1.36 1.64
H -0.73 0.47 -4.04
C -2.28 -0.23 -2.56
H 1.72 -0.60 3.93
O -0.49 -2.38 -2.65
C 2.04 0.36 1.99
H -3.05 0.39 -2.99
H 0.07 1.61 0.24
C -0.94 -0.18 -3.21
N -0.17 -1.42 -3.33

### O=[N+]([O-])[C@H]1C[C@@H]1/C=C/C1CCC1, C9H13NO2

Rotational constants (GHz): 3.374, 0.305, 0.296

25
O=[N+]([O-])[C@H]1C[C@@H]1/C=C/C1CCC1 C9H13NO2
H 2.91 -0.90 0.97
N -4.20 -0.63 -1.19
C -2.35 -1.38 0.37
C 0.46 -0.17 0.02
H 4.10 1.09 1.92
H -1.91 -1.06 1.30
C 3.06 -0.08 0.27
H 0.30 -0.76 0.92
H -2.94 0.73 -0.17
H -1.87 -1.70 -1.73
C 3.52 1.20 1.01
C -0.45 -0.21 -0.96
H 1.78 1.17 -0.97
H 1.61 1.18 2.08
H -0.28 0.36 -1.87
H 1.74 2.62 1.05
C -1.70 -1.00 -0.91
O -4.35 -1.78 -1.58
O -4.99 0.29 -1.35
H 4.03 1.88 0.33
C 1.71 0.63 -0.03
C -2.96 -0.31 -0.47
C 2.03 1.58 1.16
H 3.64 -0.43 -0.57
H -2.88 -2.32 0.39

### O=C(CCO)CS[C@H]1[C@H](Br)[C@H]2C[C@@H](OCc3ccco3)NCC[C@@H]21, C17H24BrNO4S

Rotational constants (GHz): 0.208, 0.098, 0.071

48
O=C(CCO)CS[C@H]1[C@H](Br)[C@H]2C[C@@H](OCc3ccco3)NCC[C@@H]21 C17H24BrNO4S
H -4.87 1.79 1.96
H 4.93 0.68 -2.22
O 4.51 -1.13 -0.25
H 4.80 -2.43 1.33
H 1.77 0.33 0.27
H 1.61 -1.34 0.75
H 1.88 -0.68 -3.22
H -4.83 0.52 0.70
H 4.13 -0.32 -3.44
H 0.57 1.16 -3.63
C 0.65 0.98 -2.55
C -1.90 1.52 -2.05
H 1.01 1.91 -2.11
O 2.93 0.65 -2.06
H -1.69 0.54 3.53
N 1.36 -1.04 -1.29
C -2.31 1.07 -0.65
C 4.45 -2.59 -1.94
H -0.97 -0.40 -2.22
C 4.37 -1.28 -1.59
C -0.27 -0.35 0.44
H -2.88 0.14 -0.70
C 1.20 -0.58 0.09
H 1.99 -1.83 -1.33
H 4.75 -4.37 -0.59
H -2.96 1.01 5.57
C 4.12 -0.04 -2.39
C -4.23 1.15 1.35
H -0.32 1.71 -0.13
H -3.62 -0.43 4.79
C -0.68 0.61 -1.95
H -0.84 -1.27 0.26
C -2.70 0.95 3.43
O -4.81 1.19 4.63
C 4.67 -2.38 0.27
S -3.20 2.26 0.35
H 4.37 -2.99 -2.93
H -4.75 2.13 4.81
H -1.64 2.58 -2.08
Br -3.15 1.24 -3.50
C 4.65 -3.31 -0.71
O -3.18 -0.88 2.00
C -3.35 0.30 2.23
C 1.73 -0.09 -2.31
H -0.37 -0.11 1.50
C -0.81 0.77 -0.42
H -2.61 2.03 3.28
C -3.50 0.65 4.69